## Computed electron affinities of radicals (isolated molecules, 298.15 K, from a machine-learned potential, ±0.5 kcal/mol)

radical	anion	electron affinity (kcal/mol)
CSSCc1ccc([NH])cc1	CSSCc1ccc([NH-])cc1	44.8
[C]#CCCc1cc(C(=O)Nc2nnon2)c(Br)cc1SC	[C-]#CCCc1cc(C(=O)Nc2nnon2)c(Br)cc1SC	80.3
[NH]CN1CCC(C=O)CC1	[NH-]CN1CCC(C=O)CC1	29.0
NCN1CC[C](C=O)CC1	NCN1CC[C-](C=O)CC1	40.5
CN(C)c1cncc(C(=O)[N]c2cncnc2)c1	CN(C)c1cncc(C(=O)[N-]c2cncnc2)c1	79.8